**Conformers (computed, isolated molecules, atoms numbered as in the SMILES, hydrogens last, machine-learned potential, ±0.1 kcal/mol)**

COCC[C@H](Br)c1ccc(Cl)cc1:

{"conformer": "1", "shape": "C1-O2-C3-C4 -177°; O2-C3-C4-C5 57°; C3-C4-C5-Br6 -179°; C4-C5-C7-C8 -114°", "delta_e_kcal_per_mol": 0.00}
{"conformer": "2", "shape": "C1-O2-C3-C4 176°; O2-C3-C4-C5 -58°; C3-C4-C5-Br6 -64°; C4-C5-C7-C8 -127°", "delta_e_kcal_per_mol": 0.28}
{"conformer": "3", "shape": "C1-O2-C3-C4 71°; O2-C3-C4-C5 54°; C3-C4-C5-Br6 -175°; C4-C5-C7-C8 -112°", "delta_e_kcal_per_mol": 1.45}
{"conformer": "4", "shape": "C1-O2-C3-C4 178°; O2-C3-C4-C5 177°; C3-C4-C5-Br6 -177°; C4-C5-C7-C8 52°", "delta_e_kcal_per_mol": 1.92}
{"conformer": "5", "shape": "C1-O2-C3-C4 -180°; O2-C3-C4-C5 -177°; C3-C4-C5-Br6 -66°; C4-C5-C7-C8 -134°", "delta_e_kcal_per_mol": 1.97}

NC[C@@H]1C=C[C@H](c2ccc([N+](=O)[O-])cc2)C=C1:

{"conformer": "1", "shape": "H18-N1-C2-C3 176°; N1-C2-C3-C4 61°; C5-C6-C7-C8 102°; C9-C10-N11-O12 0°", "delta_e_kcal_per_mol": 0.00}
{"conformer": "2", "shape": "H18-N1-C2-C3 59°; N1-C2-C3-C4 63°; C5-C6-C7-C8 -63°; C9-C10-N11-O12 -179°", "delta_e_kcal_per_mol": 0.49}
{"conformer": "3", "shape": "H18-N1-C2-C3 -165°; N1-C2-C3-C4 -61°; C5-C6-C7-C8 109°; C9-C10-N11-O12 -2°", "delta_e_kcal_per_mol": 1.29}
{"conformer": "4", "shape": "H18-N1-C2-C3 -71°; N1-C2-C3-C4 -63°; C5-C6-C7-C8 122°; C9-C10-N11-O12 0°", "delta_e_kcal_per_mol": 1.30}
{"conformer": "5", "shape": "H18-N1-C2-C3 63°; N1-C2-C3-C4 -62°; C5-C6-C7-C8 118°; C9-C10-N11-O12 0°", "delta_e_kcal_per_mol": 1.52}